## Conformers (calculated, isolated molecules, atoms numbered as in the SMILES, hydrogens last, ±0.004 eV)

### CC(=O)O[C@H]1CO[C@H](Cl)C1

conformer	shape	energy above the lowest (eV)
1	C1-C2-O4-C5 178°; C2-O4-C5-C6 72°	0.000
2	C1-C2-O4-C5 180°; C2-O4-C5-C6 75°	0.002
3	C1-C2-O4-C5 -180°; C2-O4-C5-C6 174°	0.013
4	C1-C2-O4-C5 180°; C2-O4-C5-C6 -57°	0.143

### O=C[C@H](COC(F)(F)F)C1CCC1

conformer	shape	energy above the lowest (eV)
1	O1-C2-C3-C4 -144°; C2-C3-C4-O5 63°; C3-C4-O5-C6 -174°; C4-O5-C6-F7 -58°; C2-C3-C10-C11 -67°	0.000
2	O1-C2-C3-C4 -107°; C2-C3-C4-O5 -62°; C3-C4-O5-C6 -177°; C4-O5-C6-F7 60°; C2-C3-C10-C11 -173°	0.016
3	O1-C2-C3-C4 31°; C2-C3-C4-O5 69°; C3-C4-O5-C6 -175°; C4-O5-C6-F7 60°; C2-C3-C10-C11 -46°	0.031
4	O1-C2-C3-C4 6°; C2-C3-C4-O5 158°; C3-C4-O5-C6 177°; C4-O5-C6-F7 179°; C2-C3-C10-C11 170°	0.033
5	O1-C2-C3-C4 130°; C2-C3-C4-O5 -63°; C3-C4-O5-C6 -176°; C4-O5-C6-F7 61°; C2-C3-C10-C11 -72°	0.053

### N#Cc1c(OCc2cccc(N)c2)cnc2cncnc12

conformer	shape	energy above the lowest (eV)
1	C3-C4-O5-C6 -174°; C4-O5-C6-C7 67°; O5-C6-C7-C8 -148°; C10-C11-N12-H27 -25°	0.000
2	C3-C4-O5-C6 -173°; C4-O5-C6-C7 68°; O5-C6-C7-C8 -145°; C10-C11-N12-H27 -160°	0.001
3	C3-C4-O5-C6 174°; C4-O5-C6-C7 -67°; O5-C6-C7-C8 -35°; C10-C11-N12-H27 25°	0.021
4	C3-C4-O5-C6 176°; C4-O5-C6-C7 -68°; O5-C6-C7-C8 -33°; C10-C11-N12-H27 -156°	0.022